**Computed bonds broken and formed (gas phase, 298.15 K, bond dissociation enthalpies in kcal/mol, ±0.5 kcal/mol)**

N#CCOC(=O)CO + S → N#CCS + O=C(O)CO: ΔH -7.4 kcal/mol
  broken: C-O in N#CCOC(=O)CO 78.7, S-H in S 90.9
  formed: C-S in N#CCS 64.4, O-H in O=C(O)CO 112.6

NCC(=O)OCC(=O)O + ClCl → NCC(=O)OCCl + O=C(O)Cl: ΔH -17.1 kcal/mol
  broken: C-C in NCC(=O)OCC(=O)O 90.0, Cl-Cl in ClCl 57.8
  formed: C-Cl in NCC(=O)OCCl 80.8, C-Cl in O=C(O)Cl 84.1

NCC(=O)OCCO + BrBr → NC(Br)C(=O)OCCO + Br: ΔH -15.0 kcal/mol
  broken: C-H in NCC(=O)OCCO 80.7, Br-Br in BrBr 46.0
  formed: C-Br in NC(Br)C(=O)OCCO 54.5, H-Br in Br 87.2